Calculated bond lengths and angles of C[S@](=O)[C@H](Br)CCC(=O)O (gas phase, atoms numbered as in the SMILES, hydrogens last)

bond: length (Å)
C1-S2: 1.792
S2=O3: 1.496
S2-C4: 1.824
C4-Br5: 1.941
C4-C6: 1.522
C6-C7: 1.538
C7-C8: 1.517
C8=O9: 1.202
C8-O10: 1.341
C1-H11: 1.087
C1-H12: 1.086
C1-H13: 1.089
C4-H14: 1.089
C6-H15: 1.090
C6-H16: 1.091
C7-H17: 1.086
C7-H18: 1.087
O10-H19: 0.981

angle: value (degrees)
C1-S2-O3: 104.9
C1-S2-C4: 97.6
O3-S2-C4: 106.2
S2-C4-Br5: 106.1
S2-C4-C6: 112.5
Br5-C4-C6: 109.6
C4-C6-C7: 115.2
C6-C7-C8: 111.1
C7-C8-O9: 122.9
C7-C8-O10: 115.9
O9-C8-O10: 121.2